Calculated enthalpies of isomers of C6H9NO2 (gas phase, 298.15 K, from a machine-learned potential, ±0.008 eV):

| isomer | enthalpy above the lowest of these (eV) |
| --- | --- |
| NC/C=C\C(=O)CC=O | 0.112 |
| NC/C=C/C(=O)CC=O | 0.000 |